**Conformers of N#CC/N=C/CC(F)(F)F (computed, isolated molecules, atoms numbered as in the SMILES, hydrogens last, from a machine-learned potential, ±0.1 kcal/mol)**

conformer: shape | energy above the lowest (kcal/mol)
1: C2-C3-N4-C5 -120°; N4-C5-C6-C7 125°; C5-C6-C7-F8 -61° | 0.00
2: C2-C3-N4-C5 -123°; N4-C5-C6-C7 -130°; C5-C6-C7-F8 -179° | 0.34
3: C2-C3-N4-C5 -180°; N4-C5-C6-C7 2°; C5-C6-C7-F8 179° | 4.35